Reaction enthalpies from bond strengths (computed, isolated molecules, 298.15 K, bond dissociation enthalpies in kJ/mol, from a machine-learned potential, ±1.9 kJ/mol)

ONc1c[nH]nn1 + methane (C) -> methanol (CO) + Nc1c[nH]nn1; broken O-N in ONc1c[nH]nn1 204.7, C-H in methane (C) 438.0; formed O-C in methanol (CO) 384.1, N-H in Nc1c[nH]nn1 376.2; ΔH 642.7 - 760.3 = -117.6 kJ/mol